Heats of reaction (computed, gas phase, 298.15 K, ±3 kJ/mol):

reaction,heat of reaction (kJ/mol)
C=NOC(=O)CC1CC1 + 2-methylfuran (Cc1ccco1) = O=C(CC1CC1)ON=Cc1ccco1 + methane (C),-34.0
ethylcyclopropane (CCC1CC1) + O=CON=Cc1ccco1 = O=C(CC1CC1)ON=Cc1ccco1 + methane (C),-33.0
CC(CCl)C1CCCC(F)N1 + hydrogen chloride (Cl) = CC(C)C1CCCC(F)N1 + chlorine (ClCl),106.4
CC(C)C1NC(F)CCC1Cl + hydrogen chloride (Cl) = CC(C)C1CCCC(F)N1 + chlorine (ClCl),119.8
CC(=O)OCC(=O)C(Br)C(Br)C[N+](=O)[O-] = CC(=O)OCC(=O)C=CC[N+](=O)[O-] + bromine (BrBr),96.9
acetic acid (CC(=O)O) + O=C(C=CC[N+](=O)[O-])CO = CC(=O)OCC(=O)C=CC[N+](=O)[O-] + water (O),-3.7
C=CCC(Cl)(C(=O)CCl)C1CCC1 = C=CC=C(C(=O)CCl)C1CCC1 + hydrogen chloride (Cl),44.1
C=CC=C(C(O)CCl)C1CCC1 = C=CC=C(C(=O)CCl)C1CCC1 + hydrogen ([H][H]),62.8
C#Cc1cnc(Cl)nc1Cl + hydrogen chloride (Cl) = C#Cc1cnc(Cl)nc1 + chlorine (ClCl),122.0
C=Cc1cnc(Cl)nc1 = C#Cc1cnc(Cl)nc1 + hydrogen ([H][H]),174.1
CCCC(CCl)CNC(C)=O + hydrogen chloride (Cl) = CCCC(C)CNC(C)=O + chlorine (ClCl),122.8
acetic acid (CC(=O)O) + CCCC(C)CN = CCCC(C)CNC(C)=O + water (O),-27.4
C=CC(OC(=O)CCCC)c1ccco1 = C=CCCC(=O)OC(C=C)c1ccco1 + hydrogen ([H][H]),126.0
C=CCCC(=O)OC(Cl)(C=C)c1ccco1 + hydrogen chloride (Cl) = C=CCCC(=O)OC(C=C)c1ccco1 + chlorine (ClCl),107.4
ClC1OCC2CCCC21 + hydrogen chloride (Cl) = C1CC2COCC2C1 + chlorine (ClCl),147.9
ClC12CCCC1COC2 + hydrogen chloride (Cl) = C1CC2COCC2C1 + chlorine (ClCl),135.1
CC(C)(CCl)c1ccc(CN)s1 + hydrogen chloride (Cl) = CC(C)(C)c1ccc(CN)s1 + chlorine (ClCl),119.3
CC(C)(C)c1sc(CN)cc1[N+](=O)[O-] + water (O) = CC(C)(C)c1ccc(CN)s1 + nitric acid (O[N+](=O)[O-]),107.4
N#CCc1cccc(-c2cc([N+](=O)[O-])cs2)c1 + water (O) = N#CCc1cccc(-c2cccs2)c1 + nitric acid (O[N+](=O)[O-]),119.7
COC(=O)c1cc(Cl)c(C(C)=O)nn1 + hydrogen chloride (Cl) = COC(=O)c1ccc(C(C)=O)nn1 + chlorine (ClCl),96.1
CC(=O)c1ccc(C(=O)O)nn1 + methanol (CO) = COC(=O)c1ccc(C(C)=O)nn1 + water (O),-9.5
CC(=O)NCNC(C)=O + chloromethane (CCl) = CC(=O)NCNC(=O)CCl + methane (C),-8.5
CC(=O)NCNC=O + chloroethane (CCCl) = CC(=O)NCNC(=O)CCl + methane (C),-27.4